**Computed bonds broken and formed (isolated molecules, 298.15 K, bond dissociation enthalpies in kcal/mol, from a machine-learned potential, ±0.6 kcal/mol)**

C=CCCCCC(F)(F)F + O -> C=C(O)CCCCC(F)(F)F + [H][H]; broken C-H in C=CCCCCC(F)(F)F 107.8, O-H in O 118.6; formed C-O in C=C(O)CCCCC(F)(F)F 109.7, H-H in [H][H] 104.1; ΔH 226.4 - 213.8 = 12.6 kcal/mol

O=C(OCC1CC1)C(O)C(F)(F)F + C -> CC(=O)OCC1CC1 + OCC(F)(F)F; broken C-C in O=C(OCC1CC1)C(O)C(F)(F)F 87.7, C-H in C 104.7; formed C-C in CC(=O)OCC1CC1 93.9, C-H in OCC(F)(F)F 96.6; ΔH 192.4 - 190.5 = 1.9 kcal/mol

NC(=O)C1COC(=O)C1CCO + CCl -> C + NC(=O)C1COC(=O)C1CC(O)Cl; broken H-C in NC(=O)C1COC(=O)C1CCO 95.6, C-Cl in CCl 83.6; formed H-C in C 104.7, C-Cl in NC(=O)C1COC(=O)C1CC(O)Cl 84.9; ΔH 179.2 - 189.6 = -10.4 kcal/mol